## Geometry, computed (isolated molecules, Å, at the energy minimum)

### c1nn[nH]c1NC[C@H]1CCCCS[C@H]2CCCCC[C@@H]12, C15H26N4S

46
c1nn[nH]c1NC[C@H]1CCCCS[C@H]2CCCCC[C@@H]12 C15H26N4S
H 4.219 -1.650 1.858
S -1.549 0.509 -2.431
N 2.178 -1.487 4.318
H 0.316 -1.995 0.448
H -1.273 1.829 -0.499
C 2.418 -1.115 3.042
H -3.786 -0.952 -1.230
H -1.817 -2.073 -1.682
C 1.508 1.106 -1.212
C -1.498 -2.268 -0.655
H -4.475 -0.807 0.372
H 2.597 1.080 -1.128
H -3.327 -2.882 0.281
H 1.367 -1.314 4.883
H 0.500 3.031 -1.040
C 3.639 -1.682 2.761
H 0.416 -1.501 -1.232
C -1.505 0.769 -0.618
H 2.014 3.086 -1.891
C -0.414 -0.030 0.118
H 1.143 0.408 2.786
H 2.260 -0.933 0.434
H -1.241 -3.328 -0.619
H 2.890 0.603 1.014
H -0.758 -0.083 1.156
C 1.109 2.490 -1.769
H -2.805 0.783 1.067
C -2.684 -2.000 0.272
C 0.382 2.471 -3.112
H -1.633 2.894 -2.443
H 1.246 0.332 -1.934
H -2.341 -1.861 1.303
C -2.894 0.564 -0.003
N 3.191 -2.239 4.814
H -1.534 2.194 -4.048
C -1.105 2.153 -3.046
H 0.476 3.456 -3.578
C 0.923 0.739 0.163
C 1.986 -0.015 0.956
H 0.873 1.760 -3.781
N 1.514 -0.387 2.284
H -3.567 1.312 -0.426
H 0.732 1.677 0.702
C -0.224 -1.477 -0.347
N 4.065 -2.359 3.868
C -3.531 -0.810 -0.177

Rotational constants (GHz): 0.513, 0.172, 0.141

### N#CCCC(=O)Cc1ccccc1, C11H11NO

24
N#CCCC(=O)Cc1ccccc1 C11H11NO
C 1.306 -0.939 -0.658
C 0.577 -0.570 -3.034
C -1.885 0.845 2.225
C -1.164 -0.232 1.718
H 0.828 0.487 -2.975
C 0.175 -0.085 1.365
H 0.370 -2.152 0.844
H 0.548 3.197 2.139
C 0.184 -1.096 -1.659
C 0.962 -1.238 0.787
C -0.508 -0.749 -3.997
H -0.078 -2.156 -1.710
H -0.702 -0.583 -1.278
H -2.923 0.716 2.499
N -1.382 -0.904 -4.737
C -1.272 2.082 2.377
H 1.464 -1.085 -3.395
C 0.065 2.238 2.023
C 0.784 1.161 1.518
H 1.822 1.284 1.238
H 1.895 -1.382 1.328
H -1.644 -1.196 1.603
O 2.408 -0.562 -0.990
H -1.830 2.920 2.770

Rotational constants (GHz): 1.292, 0.418, 0.366

### NCc1cnc(C(=O)O)cn1, C6H7N3O2

18
NCc1cnc(C(=O)O)cn1 C6H7N3O2
H 0.147 -2.842 1.849
H 0.183 -1.840 -0.732
H -2.281 -1.298 1.385
N -0.751 -2.702 1.408
C 0.630 1.367 -0.977
O 1.869 1.779 -2.963
H -0.073 2.842 0.416
N -0.601 0.924 1.002
C 0.132 -0.792 -0.483
C -0.527 -0.370 0.674
C -1.212 -1.334 1.605
H 1.730 0.821 -2.877
C -0.025 1.791 0.172
C 1.280 2.346 -1.907
O 1.270 3.531 -1.719
N 0.712 0.078 -1.308
H -1.393 -3.352 1.837
H -1.090 -0.948 2.620

Rotational constants (GHz): 3.396, 0.595, 0.510

### CC(=O)[C@H]1C(=O)N[C@@H]1S(C)(=O)=O, C6H9NO4S

21
CC(=O)[C@H]1C(=O)N[C@@H]1S(C)(=O)=O C6H9NO4S
H -2.827 1.507 0.758
O 1.115 0.995 1.858
C 3.025 0.552 0.482
C 0.680 -0.195 -0.150
O -1.561 -0.054 -2.123
H 3.600 0.989 1.292
O 1.812 -2.433 -0.592
H -1.569 2.152 -0.351
H -3.232 1.884 -0.942
O -3.173 -0.970 -0.468
N -0.380 -1.965 0.150
C 1.570 0.511 0.845
H 3.372 -0.456 0.256
H -0.993 -0.267 1.335
H 3.153 1.144 -0.425
H 0.713 0.283 -1.129
S -2.072 -0.108 -0.785
C -2.458 1.532 -0.263
C 0.899 -1.727 -0.280
C -0.736 -0.570 0.321
H -0.936 -2.802 0.213

Rotational constants (GHz): 1.352, 0.609, 0.498

### N[C@H]1CC[C@]2(Sc3cnon3)[C@H]1CC[C@@H](Br)N2CCl, C11H16BrClN4OS

35
N[C@H]1CC[C@]2(Sc3cnon3)[C@H]1CC[C@@H](Br)N2CCl C11H16BrClN4OS
H -1.756 1.846 1.327
C -1.752 -1.872 -1.474
H -2.239 1.167 -0.952
C -0.904 1.586 0.697
C -0.162 0.794 -1.455
N 1.680 -0.176 -0.138
H 0.700 1.424 -1.676
H 1.642 0.998 2.362
O -3.468 -1.474 -2.680
H -3.035 -2.668 0.210
N 0.202 2.458 1.089
C 2.547 -0.253 -1.267
C 0.256 -0.253 -0.387
C -2.936 -2.241 -0.772
N -2.106 -1.412 -2.648
Cl 3.515 1.265 -1.461
Br 2.520 -2.581 1.229
H -0.074 3.425 0.979
N -3.973 -1.994 -1.514
H -0.129 -1.468 2.251
S -0.092 -2.023 -0.946
H 1.985 -0.382 -2.184
H -0.486 0.336 -2.385
H 1.004 2.314 0.484
H 3.293 -0.231 1.098
H -1.304 2.646 -1.185
H 1.924 -0.541 3.188
C 2.258 -0.557 1.087
C -0.576 0.095 0.863
H -0.525 0.072 3.006
C 1.498 -0.081 2.299
C -1.262 1.631 -0.792
H -1.537 -0.407 0.728
H 3.274 -1.054 -1.159
C 0.016 -0.388 2.179

Rotational constants (GHz): 0.341, 0.204, 0.174